Conformers (calculated, gas phase, atoms numbered as in the SMILES, hydrogens last, ±0.1 kcal/mol)

CCCSSCCC(C)=O

| conformer | shape | ΔE (kcal/mol) |
| --- | --- | --- |
| 1 | C1-C2-C3-S4 -179°; C2-C3-S4-S5 177°; C3-S4-S5-C6 -79°; S4-S5-C6-C7 -45°; S5-C6-C7-C8 87° | 0.00 |
| 2 | C1-C2-C3-S4 178°; C2-C3-S4-S5 -62°; C3-S4-S5-C6 -93°; S4-S5-C6-C7 65°; S5-C6-C7-C8 55° | 0.54 |
| 3 | C1-C2-C3-S4 65°; C2-C3-S4-S5 66°; C3-S4-S5-C6 84°; S4-S5-C6-C7 66°; S5-C6-C7-C8 -179° | 0.94 |
| 4 | C1-C2-C3-S4 61°; C2-C3-S4-S5 66°; C3-S4-S5-C6 -94°; S4-S5-C6-C7 -63°; S5-C6-C7-C8 -70° | 1.03 |
| 5 | C1-C2-C3-S4 64°; C2-C3-S4-S5 63°; C3-S4-S5-C6 97°; S4-S5-C6-C7 -65°; S5-C6-C7-C8 -176° | 1.76 |

CCCSSCCF

| conformer | shape | ΔE (kcal/mol) |
| --- | --- | --- |
| 1 | C1-C2-C3-S4 62°; C2-C3-S4-S5 65°; C3-S4-S5-C6 -94°; S4-S5-C6-C7 -68°; S5-C6-C7-F8 178° | 0.00 |
| 2 | C1-C2-C3-S4 64°; C2-C3-S4-S5 65°; C3-S4-S5-C6 85°; S4-S5-C6-C7 73°; S5-C6-C7-F8 -178° | 0.04 |
| 3 | C1-C2-C3-S4 179°; C2-C3-S4-S5 -67°; C3-S4-S5-C6 -94°; S4-S5-C6-C7 56°; S5-C6-C7-F8 59° | 0.30 |
| 4 | C1-C2-C3-S4 179°; C2-C3-S4-S5 -68°; C3-S4-S5-C6 -87°; S4-S5-C6-C7 -70°; S5-C6-C7-F8 -66° | 0.84 |
| 5 | C1-C2-C3-S4 -67°; C2-C3-S4-S5 -178°; C3-S4-S5-C6 -87°; S4-S5-C6-C7 -72°; S5-C6-C7-F8 178° | 0.97 |

CCCSSCCOC

| conformer | shape | ΔE (kcal/mol) |
| --- | --- | --- |
| 1 | C1-C2-C3-S4 62°; C2-C3-S4-S5 65°; C3-S4-S5-C6 -94°; S4-S5-C6-C7 -67°; S5-C6-C7-O8 179° | 0.00 |
| 2 | C1-C2-C3-S4 -179°; C2-C3-S4-S5 66°; C3-S4-S5-C6 93°; S4-S5-C6-C7 -57°; S5-C6-C7-O8 -59° | 0.05 |
| 3 | C1-C2-C3-S4 -180°; C2-C3-S4-S5 68°; C3-S4-S5-C6 87°; S4-S5-C6-C7 72°; S5-C6-C7-O8 -179° | 0.07 |
| 4 | C1-C2-C3-S4 -177°; C2-C3-S4-S5 -66°; C3-S4-S5-C6 95°; S4-S5-C6-C7 69°; S5-C6-C7-O8 -179° | 0.20 |
| 5 | C1-C2-C3-S4 63°; C2-C3-S4-S5 65°; C3-S4-S5-C6 -94°; S4-S5-C6-C7 -69°; S5-C6-C7-O8 -68° | 0.79 |

CCCSSCF

| conformer | shape | ΔE (kcal/mol) |
| --- | --- | --- |
| 1 | C1-C2-C3-S4 -180°; C2-C3-S4-S5 67°; C3-S4-S5-C6 86°; S4-S5-C6-F7 -76° | 0.00 |
| 2 | C1-C2-C3-S4 -62°; C2-C3-S4-S5 -68°; C3-S4-S5-C6 98°; S4-S5-C6-F7 -83° | 0.29 |
| 3 | C1-C2-C3-S4 176°; C2-C3-S4-S5 75°; C3-S4-S5-C6 -95°; S4-S5-C6-F7 87° | 0.52 |
| 4 | C1-C2-C3-S4 -67°; C2-C3-S4-S5 -178°; C3-S4-S5-C6 -86°; S4-S5-C6-F7 76° | 1.02 |
| 5 | C1-C2-C3-S4 -66°; C2-C3-S4-S5 176°; C3-S4-S5-C6 85°; S4-S5-C6-F7 -75° | 1.03 |

CCCSSCNC(C)=O

| conformer | shape | ΔE (kcal/mol) |
| --- | --- | --- |
| 1 | C1-C2-C3-S4 -179°; C2-C3-S4-S5 65°; C3-S4-S5-C6 96°; S4-S5-C6-N7 -60°; S5-C6-N7-C8 -82° | 0.00 |
| 2 | C1-C2-C3-S4 179°; C2-C3-S4-S5 -69°; C3-S4-S5-C6 -86°; S4-S5-C6-N7 -63°; S5-C6-N7-C8 -86° | 0.01 |
| 3 | C1-C2-C3-S4 65°; C2-C3-S4-S5 68°; C3-S4-S5-C6 86°; S4-S5-C6-N7 62°; S5-C6-N7-C8 88° | 0.03 |
| 4 | C1-C2-C3-S4 63°; C2-C3-S4-S5 64°; C3-S4-S5-C6 -95°; S4-S5-C6-N7 -59°; S5-C6-N7-C8 -89° | 0.13 |
| 5 | C1-C2-C3-S4 176°; C2-C3-S4-S5 62°; C3-S4-S5-C6 -95°; S4-S5-C6-N7 -60°; S5-C6-N7-C8 -88° | 0.23 |

CCCSSCO

| conformer | shape | ΔE (kcal/mol) |
| --- | --- | --- |
| 1 | C1-C2-C3-S4 179°; C2-C3-S4-S5 -68°; C3-S4-S5-C6 -86°; S4-S5-C6-O7 -60°; S5-C6-O7-H17 57° | 0.00 |
| 2 | C1-C2-C3-S4 63°; C2-C3-S4-S5 63°; C3-S4-S5-C6 -95°; S4-S5-C6-O7 -58°; S5-C6-O7-H17 57° | 0.18 |
| 3 | C1-C2-C3-S4 -65°; C2-C3-S4-S5 -68°; C3-S4-S5-C6 -97°; S4-S5-C6-O7 56°; S5-C6-O7-H17 -68° | 0.23 |
| 4 | C1-C2-C3-S4 63°; C2-C3-S4-S5 60°; C3-S4-S5-C6 82°; S4-S5-C6-O7 -73°; S5-C6-O7-H17 -60° | 0.33 |
| 5 | C1-C2-C3-S4 179°; C2-C3-S4-S5 -180°; C3-S4-S5-C6 85°; S4-S5-C6-O7 60°; S5-C6-O7-H17 -57° | 0.67 |